Proton affinities, computed (gas phase, 298.15 K, machine-learned potential, ±0.5 kcal/mol)

COc1ccnc(N)c1:

ion formed	atom	proton affinity (kcal/mol)
COc1cc[nH+]c(N)c1	N	232.7
COc1ccnc([NH3+])c1	N	211.8
C[OH+]c1ccnc(N)c1	O	183.6

N=C(N)CF:

ion formed	atom	proton affinity (kcal/mol)
NC(=[NH2+])CF	N	226.4

OB(O)Cc1ccsn1:

ion formed	atom	proton affinity (kcal/mol)
OB(O)Cc1ccs[nH+]1	N	218.9

OCc1cc[nH]n1:

ion formed	atom	proton affinity (kcal/mol)
OCc1cc[nH][nH+]1	N	219.9

Nc1ccnc(O)c1:

ion formed	atom	proton affinity (kcal/mol)
Nc1cc[nH+]c(O)c1	N	229.6
[NH3+]c1ccnc(O)c1	N	201.0
Nc1ccnc([OH2+])c1	O	182.2